**Acidities (computed, gas phase, 298.15 K, machine-learned potential, ±0.5 kcal/mol)**

O=S(=O)(CCOc1cnn(C=Nc2ccccn2)n1)C1CCOC1

ion formed: atom, deprotonation enthalpy (kcal/mol)
- O=S(=O)(CCOc1cnn(C=Nc2ccccn2)n1)[C-]1CCOC1: C, 357.5

COc1ccc2nc(OC(C)=O)[nH]c2c1

- COc1ccc2nc(OC(C)=O)[n-]c2c1: N, 332.5
- [CH2-]C(=O)Oc1nc2ccc(OC)cc2[nH]1: C, 347.9

CC(N)(S)C#N

- CC(N)([S-])C#N: S, 334.6

C#CCC=NCCC=C

- [C-]#CCC=NCCC=C: C, 374.6

CC(=O)NC1CCCC1 (acetamidocyclopentane)

- CC(=O)[N-]C1CCCC1: N, 358.7
- [CH2-]C(=O)NC1CCCC1: C, 376.7

CSCC(CCC=O)S(C)(=O)=O

- CSC[C-](CCC=O)S(C)(=O)=O: C, 354.9
- [CH2-]S(=O)(=O)C(CCC=O)CSC: C, 358.6

CS(=O)[SiH2]CC(F)F

- [CH2-]S(=O)[SiH2]CC(F)F: C, 359.4